# Conformers (calculated, gas phase, atoms numbered as in the SMILES, hydrogens last, ±0.1 kcal/mol)

## CC(=O)O[C@H](O)/C=C/C(=O)c1ccncc1

conformer	shape	energy above the lowest (kcal/mol)
1	C1-C2-O4-C5 -178°; C2-O4-C5-O6 -66°; O4-C5-O6-H21 72°; O4-C5-C7-C8 -7°; C7-C8-C9-O10 -3°; hydrogen bond O6-H···O3 2.16 Å	0.00
2	C1-C2-O4-C5 -179°; C2-O4-C5-O6 -66°; O4-C5-O6-H21 71°; O4-C5-C7-C8 -116°; C7-C8-C9-O10 -153°; hydrogen bond O6-H···O3 2.15 Å	0.32
3	C1-C2-O4-C5 -179°; C2-O4-C5-O6 -67°; O4-C5-O6-H21 71°; O4-C5-C7-C8 -117°; C7-C8-C9-O10 -13°; hydrogen bond O6-H···O3 2.16 Å	0.39
4	C1-C2-O4-C5 -179°; C2-O4-C5-O6 -66°; O4-C5-O6-H21 72°; O4-C5-C7-C8 -114°; C7-C8-C9-O10 6°; hydrogen bond O6-H···O3 2.16 Å	0.45
5	C1-C2-O4-C5 -179°; C2-O4-C5-O6 -66°; O4-C5-O6-H21 72°; O4-C5-C7-C8 -114°; C7-C8-C9-O10 153°; hydrogen bond O6-H···O3 2.16 Å	0.53

## CC(=O)O[C@H](O)/C=C\C(=O)c1ccncc1

conformer	shape	energy above the lowest (kcal/mol)
1	C1-C2-O4-C5 -174°; C2-O4-C5-O6 -71°; O4-C5-O6-H21 72°; O4-C5-C7-C8 -88°; C7-C8-C9-O10 20°; hydrogen bond O6-H···O3 2.19 Å	0.00
2	C1-C2-O4-C5 -173°; C2-O4-C5-O6 -72°; O4-C5-O6-H21 73°; O4-C5-C7-C8 -68°; C7-C8-C9-O10 -10°; hydrogen bond O6-H···O3 2.21 Å	0.12
3	C1-C2-O4-C5 -172°; C2-O4-C5-O6 -71°; O4-C5-O6-H21 71°; O4-C5-C7-C8 -59°; C7-C8-C9-O10 -23°; hydrogen bond O6-H···O3 2.19 Å	0.13
4	C1-C2-O4-C5 -175°; C2-O4-C5-O6 -71°; O4-C5-O6-H21 73°; O4-C5-C7-C8 -74°; C7-C8-C9-O10 -2°; hydrogen bond O6-H···O3 2.21 Å	0.20
5	C1-C2-O4-C5 179°; C2-O4-C5-O6 -64°; O4-C5-O6-H21 72°; O4-C5-C7-C8 9°; C7-C8-C9-O10 -110°; hydrogen bond O6-H···O3 2.15 Å	1.16